## Computed reaction enthalpies from bond strengths (gas phase, 298.15 K, bond dissociation enthalpies in kJ/mol, from a machine-learned potential, ±2 kJ/mol)

CCCNC(=O)OCCC + N (ammonia) -> CCCNN + CCCOC=O: ΔH 191.8 kJ/mol
  broken: N-C in CCCNC(=O)OCCC 423.6, N-H in N (ammonia) 448.6
  formed: N-N in CCCNN 266.9, C-H in CCCOC=O 413.5